# Effects of one substituent, computed (gas phase, 298.15 K, ±0.03 eV)

## Bond dissociation enthalpy

substituent: molecule; product; bond dissociation enthalpy (eV)
- trifluoromethyl: O=[N+]([O-])c1cccc(S(=O)(=O)NCC(F)(F)F)c1; O=[N+]([O-])c1c[c]ccc1 + O=[S](=O)NCC(F)(F)F; 3.636
- acetamido: CC(=O)NCNS(=O)(=O)c1cccc([N+](=O)[O-])c1; CC(=O)NCN[S](=O)=O + O=[N+]([O-])c1c[c]ccc1; 3.659
- chloro: O=[N+]([O-])c1cccc(S(=O)(=O)NCCl)c1; O=[N+]([O-])c1c[c]ccc1 + O=[S](=O)NCCl; 3.662
- isopropyl: CC(C)CNS(=O)(=O)c1cccc([N+](=O)[O-])c1; CC(C)CN[S](=O)=O + O=[N+]([O-])c1c[c]ccc1; 3.623
- H: CNS(=O)(=O)c1cccc([N+](=O)[O-])c1; CN[S](=O)=O + O=[N+]([O-])c1c[c]ccc1; 3.602
- carboxy: O=C(O)CNS(=O)(=O)c1cccc([N+](=O)[O-])c1; O=C(O)CN[S](=O)=O + O=[N+]([O-])c1c[c]ccc1; 3.592
- methylthio: CSCNS(=O)(=O)c1cccc([N+](=O)[O-])c1; CSCN[S](=O)=O + O=[N+]([O-])c1c[c]ccc1; 3.638
- tert-butyl: CC(C)(C)CNS(=O)(=O)c1cccc([N+](=O)[O-])c1; CC(C)(C)CN[S](=O)=O + O=[N+]([O-])c1c[c]ccc1; 3.642
- cyano: N#CCNS(=O)(=O)c1cccc([N+](=O)[O-])c1; N#CCN[S](=O)=O + O=[N+]([O-])c1c[c]ccc1; 3.692
- ethynyl: C#CCNS(=O)(=O)c1cccc([N+](=O)[O-])c1; C#CCN[S](=O)=O + O=[N+]([O-])c1c[c]ccc1; 3.655
- carbamoyl: NC(=O)CNS(=O)(=O)c1cccc([N+](=O)[O-])c1; NC(=O)CN[S](=O)=O + O=[N+]([O-])c1c[c]ccc1; 3.704
- mercapto: O=[N+]([O-])c1cccc(S(=O)(=O)NCS)c1; O=[N+]([O-])c1c[c]ccc1 + O=[S](=O)NCS; 3.666
- acetoxy: CC(=O)OCNS(=O)(=O)c1cccc([N+](=O)[O-])c1; CC(=O)OCN[S](=O)=O + O=[N+]([O-])c1c[c]ccc1; 3.597
- vinyl: C=CCNS(=O)(=O)c1cccc([N+](=O)[O-])c1; C=CCN[S](=O)=O + O=[N+]([O-])c1c[c]ccc1; 3.639
- cyclopropyl: O=[N+]([O-])c1cccc(S(=O)(=O)NCC2CC2)c1; O=[N+]([O-])c1c[c]ccc1 + O=[S](=O)NCC1CC1; 3.641
- nitro: O=[N+]([O-])CNS(=O)(=O)c1cccc([N+](=O)[O-])c1; O=[N+]([O-])CN[S](=O)=O + O=[N+]([O-])c1c[c]ccc1; 3.698
- bromo: O=[N+]([O-])c1cccc(S(=O)(=O)NCBr)c1; O=[N+]([O-])c1c[c]ccc1 + O=[S](=O)NCBr; 3.668
- methylsulfonyl: CS(=O)(=O)CNS(=O)(=O)c1cccc([N+](=O)[O-])c1; CS(=O)(=O)CN[S](=O)=O + O=[N+]([O-])c1c[c]ccc1; 3.679
- methoxy: COCNS(=O)(=O)c1cccc([N+](=O)[O-])c1; COCN[S](=O)=O + O=[N+]([O-])c1c[c]ccc1; 3.669
- methoxycarbonyl: COC(=O)CNS(=O)(=O)c1cccc([N+](=O)[O-])c1; COC(=O)CN[S](=O)=O + O=[N+]([O-])c1c[c]ccc1; 3.698

## Hydrolysis of the C(=O)-O bond with O

substituent: molecule; product; reaction enthalpy (eV)
- bromo: O=C(OCBr)c1cccc(-c2ccccc2)c1; O=C(O)c1cccc(-c2ccccc2)c1 + OCBr; 0.038
- aminomethyl: NCCOC(=O)c1cccc(-c2ccccc2)c1; NCCO + O=C(O)c1cccc(-c2ccccc2)c1; 0.123
- ethyl: CCCOC(=O)c1cccc(-c2ccccc2)c1; CCCO + O=C(O)c1cccc(-c2ccccc2)c1; 0.223
- chloro: O=C(OCCl)c1cccc(-c2ccccc2)c1; O=C(O)c1cccc(-c2ccccc2)c1 + OCCl; 0.032
- methoxy: COCOC(=O)c1cccc(-c2ccccc2)c1; COCO + O=C(O)c1cccc(-c2ccccc2)c1; 0.044
- methyl: CCOC(=O)c1cccc(-c2ccccc2)c1; CCO + O=C(O)c1cccc(-c2ccccc2)c1; 0.213
- vinyl: C=CCOC(=O)c1cccc(-c2ccccc2)c1; C=CCO + O=C(O)c1cccc(-c2ccccc2)c1; 0.169
- methylthio: CSCOC(=O)c1cccc(-c2ccccc2)c1; CSCO + O=C(O)c1cccc(-c2ccccc2)c1; 0.093
- fluoro: O=C(OCF)c1cccc(-c2ccccc2)c1; O=C(O)c1cccc(-c2ccccc2)c1 + OCF; -0.010
- cyano: N#CCOC(=O)c1cccc(-c2ccccc2)c1; N#CCO + O=C(O)c1cccc(-c2ccccc2)c1; 0.111
- formyl: O=CCOC(=O)c1cccc(-c2ccccc2)c1; O=C(O)c1cccc(-c2ccccc2)c1 + O=CCO; 0.031
- hydroxy: O=C(OCO)c1cccc(-c2ccccc2)c1; O=C(O)c1cccc(-c2ccccc2)c1 + OCO; 0.157
- amino: NCOC(=O)c1cccc(-c2ccccc2)c1; NCO + O=C(O)c1cccc(-c2ccccc2)c1; 0.238
- H: COC(=O)c1cccc(-c2ccccc2)c1; CO + O=C(O)c1cccc(-c2ccccc2)c1; 0.215
- hydroxymethyl: O=C(OCCO)c1cccc(-c2ccccc2)c1; O=C(O)c1cccc(-c2ccccc2)c1 + OCCO; 0.172
- mercapto: O=C(OCS)c1cccc(-c2ccccc2)c1; O=C(O)c1cccc(-c2ccccc2)c1 + OCS; 0.144
- ethynyl: C#CCOC(=O)c1cccc(-c2ccccc2)c1; C#CCO + O=C(O)c1cccc(-c2ccccc2)c1; 0.143